Conformers (computed, isolated molecules, atoms numbered as in the SMILES, hydrogens last, ±0.1 kcal/mol):

**C[S@](=O)/C=C/C=C/C=C/c1ccc(Cl)cc1**

conformer: shape | relative energy (kcal/mol)
1: C1-S2-C4-C5 118°; C4-C5-C6-C7 178°; C6-C7-C8-C9 178°; C8-C9-C10-C11 -7° | 0.00
2: C1-S2-C4-C5 -121°; C4-C5-C6-C7 -179°; C6-C7-C8-C9 -180°; C8-C9-C10-C11 -177° | 1.52
3: C1-S2-C4-C5 115°; C4-C5-C6-C7 -30°; C6-C7-C8-C9 177°; C8-C9-C10-C11 170° | 3.07
4: C1-S2-C4-C5 118°; C4-C5-C6-C7 18°; C6-C7-C8-C9 -180°; C8-C9-C10-C11 3° | 3.08
5: C1-S2-C4-C5 -123°; C4-C5-C6-C7 -26°; C6-C7-C8-C9 178°; C8-C9-C10-C11 -10° | 4.53

**C[S@](=O)/C=C/C=C/C=C\c1ccc(Cl)cc1**

1: C1-S2-C4-C5 118°; C4-C5-C6-C7 179°; C6-C7-C8-C9 -176°; C8-C9-C10-C11 -142° | 0.00
2: C1-S2-C4-C5 118°; C4-C5-C6-C7 179°; C6-C7-C8-C9 176°; C8-C9-C10-C11 143° | 0.01
3: C1-S2-C4-C5 119°; C4-C5-C6-C7 -179°; C6-C7-C8-C9 -173°; C8-C9-C10-C11 38° | 0.02
4: C1-S2-C4-C5 118°; C4-C5-C6-C7 177°; C6-C7-C8-C9 37°; C8-C9-C10-C11 -139° | 3.63